Relaxed molecules: computed positions (Å); atoms in the order of the SMILES, hydrogens last

{"atoms": ["O", "C", "C", "C", "C", "C", "C", "C", "O", "C", "C", "C", "C", "C", "C", "H", "H", "H", "H", "H", "H", "H", "H", "H", "H", "H", "H", "H", "H", "H", "H", "H", "H"],
 "positions": [[-2.689, 0.727, 0.602], [-1.442, 0.35, 0.044], [-0.553, -0.121, 1.175], [-0.268, 0.981, 2.171], [0.602, 2.175, 1.708], [1.259, 2.176, 3.106], [0.772, 0.722, 3.283], [-1.661, -0.716, -1.025], [-2.61, -0.136, -1.923], [-0.386, -1.099, -1.727], [0.236, -2.315, -1.454], [1.441, -2.647, -2.064], [2.032, -1.763, -2.959], [1.413, -0.55, -3.244], [0.21, -0.219, -2.63], [-3.286, 0.869, -0.138], [-0.977, 1.214, -0.45], [0.393, -0.479, 0.761], [-1.039, -0.965, 1.674], [-1.199, 1.347, 2.603], [0.098, 3.08, 1.376], [1.31, 1.857, 0.94], [2.328, 2.367, 3.166], [0.74, 2.851, 3.785], [1.527, 0.01, 2.946], [0.409, 0.416, 4.262], [-2.096, -1.597, -0.542], [-2.807, -0.775, -2.609], [-0.225, -3.003, -0.757], [1.914, -3.594, -1.844], [2.968, -2.019, -3.436], [1.866, 0.139, -3.942], [-0.278, 0.719, -2.856]]}

Bonds of each atom but hydrogen, with their lengths:
O1: C2 1.417, H16 0.961
C2: O1 1.417, C3 1.514, C8 1.525, H17 1.099
C3: C2 1.514, C4 1.512, H18 1.093, H19 1.094
C4: C3 1.512, C5 1.548, C7 1.544, H20 1.090
C5: C4 1.548, C6 1.545, H21 1.088, H22 1.092
C6: C5 1.545, C7 1.544, H23 1.088, H24 1.089
C7: C4 1.544, C6 1.544, H25 1.091, H26 1.088
C8: C2 1.525, O9 1.429, C10 1.505, H27 1.095
O9: C8 1.429, H28 0.958
C10: C8 1.505, C11 1.393, C15 1.395
C11: C10 1.393, C12 1.391, H29 1.082
C12: C11 1.391, C13 1.390, H30 1.081
C13: C12 1.390, C14 1.391, H31 1.081
C14: C13 1.391, C15 1.391, H32 1.080
C15: C10 1.395, C14 1.391, H33 1.081

Aromatic bonds: C10:C11, C10:C15, C11:C12, C12:C13, C13:C14, C14:C15

SMILES: O[C@@H](CC1CCC1)[C@@H](O)c1ccccc1

---

{"atoms": ["C", "S", "O", "O", "C", "N", "C", "O", "C", "C", "C", "C", "C", "C", "N", "C", "C", "H", "H", "H", "H", "H", "H", "H", "H", "H", "H", "H", "H"],
 "positions": [[3.776, 1.422, 0.071], [2.494, 0.767, 1.087], [2.508, 1.439, 2.349], [2.563, -0.669, 1.033], [0.982, 1.26, 0.257], [0.809, 0.649, -1.03], [1.125, 1.372, -2.141], [1.593, 2.492, -2.123], [0.346, -0.733, -1.125], [-0.955, -0.944, -0.396], [-2.137, -0.388, -0.884], [-3.333, -0.57, -0.21], [-3.349, -1.313, 0.975], [-4.586, -1.506, 1.676], [-5.586, -1.661, 2.24], [-2.172, -1.866, 1.476], [-0.979, -1.677, 0.787], [4.706, 1.133, 0.555], [3.709, 0.987, -0.921], [3.677, 2.503, 0.028], [1.001, 2.342, 0.148], [0.191, 0.963, 0.946], [0.911, 0.829, -3.071], [1.106, -1.399, -0.721], [0.224, -0.951, -2.186], [-2.122, 0.19, -1.8], [-4.252, -0.146, -0.588], [-2.194, -2.433, 2.394], [-0.059, -2.092, 1.175]]}

Bonds of each atom but hydrogen, with their lengths:
C1: S2 1.762, H18 1.088, H19 1.085, H20 1.086
S2: C1 1.762, O3 1.430, O4 1.439, C5 1.794
O3: S2 1.430
O4: S2 1.439
C5: S2 1.794, N6 1.435, H21 1.088, H22 1.090
N6: C5 1.435, C7 1.363, C9 1.461
C7: N6 1.363, O8 1.214, H23 1.098
O8: C7 1.214
C9: N6 1.461, C10 1.506, H24 1.088, H25 1.090
C10: C9 1.506, C11 1.394, C17 1.392
C11: C10 1.394, C12 1.385, H26 1.083
C12: C11 1.385, C13 1.399, H27 1.080
C13: C12 1.399, C14 1.435, C16 1.394
C14: C13 1.435, N15 1.158
N15: C14 1.158
C16: C13 1.394, C17 1.391, H28 1.079
C17: C10 1.392, C16 1.391, H29 1.081

Double bonds: S2=O3, S2=O4, C7=O8
Triple bond: C14#N15
Aromatic bonds: C10:C11, C10:C17, C11:C12, C12:C13, C13:C16, C16:C17

SMILES: CS(=O)(=O)CN(C=O)Cc1ccc(C#N)cc1

---

{"atoms": ["O", "C", "C", "O", "C", "F", "F", "F", "C", "C", "C", "C", "C", "C", "H", "H", "H", "H", "H", "H", "H", "H", "H"],
 "positions": [[1.722, -0.676, 1.143], [0.37, -0.707, 0.733], [-0.39, 0.451, 1.348], [-0.287, 0.278, 2.776], [-0.793, 1.274, 3.513], [-0.193, 2.444, 3.276], [-0.627, 0.973, 4.788], [-2.098, 1.46, 3.289], [0.301, -0.605, -0.767], [-0.797, -1.13, -1.445], [-0.901, -0.999, -2.825], [0.098, -0.344, -3.538], [1.198, 0.176, -2.864], [1.3, 0.051, -1.483], [1.728, -0.641, 2.103], [-0.104, -1.641, 1.054], [-1.438, 0.436, 1.054], [0.074, 1.394, 1.06], [-1.569, -1.653, -0.895], [-1.753, -1.415, -3.342], [0.023, -0.248, -4.611], [1.979, 0.681, -3.414], [2.157, 0.442, -0.956]]}

Bonds of each atom but hydrogen, with their lengths:
O1: C2 1.413, H15 0.961
C2: O1 1.413, C3 1.516, C9 1.505, H16 1.095
C3: C2 1.516, O4 1.442, H17 1.089, H18 1.090
O4: C3 1.442, C5 1.338
C5: O4 1.338, F6 1.336, F7 1.321, F8 1.337
F6: C5 1.336
F7: C5 1.321
F8: C5 1.337
C9: C2 1.505, C10 1.393, C14 1.393
C10: C9 1.393, C11 1.390, H19 1.083
C11: C10 1.390, C12 1.391, H20 1.080
C12: C11 1.391, C13 1.391, H21 1.080
C13: C12 1.391, C14 1.390, H22 1.081
C14: C9 1.393, C13 1.390, H23 1.079

Aromatic bonds: C9:C10, C9:C14, C10:C11, C11:C12, C12:C13, C13:C14

SMILES: O[C@@H](COC(F)(F)F)c1ccccc1

---

{"atoms": ["C", "O", "C", "C", "C", "O", "C", "O", "C", "C", "C", "C", "C", "C", "C", "C", "H", "H", "H", "H", "H", "H", "H", "H", "H", "H", "H", "H", "H", "H", "H", "H"],
 "positions": [[-1.932, -0.222, 1.216], [-0.98, -1.245, 1.432], [-0.142, -0.958, 2.534], [0.921, -2.042, 2.56], [1.405, -2.329, 1.161], [1.598, -3.442, 0.729], [1.703, -1.124, 0.268], [2.203, -0.136, 0.763], [1.415, -1.285, -1.198], [1.517, 0.026, -1.971], [0.375, 0.967, -1.685], [0.537, 2.074, -0.854], [-0.525, 2.938, -0.605], [-1.769, 2.702, -1.18], [-1.944, 1.596, -2.006], [-0.88, 0.737, -2.253], [-2.574, -0.099, 2.093], [-1.44, 0.728, 0.991], [-2.536, -0.519, 0.365], [-0.719, -0.955, 3.465], [0.315, 0.027, 2.407], [0.536, -2.976, 2.962], [1.767, -1.716, 3.168], [0.427, -1.738, -1.298], [2.123, -2.028, -1.576], [1.532, -0.203, -3.038], [2.461, 0.511, -1.729], [1.501, 2.254, -0.399], [-0.379, 3.796, 0.036], [-2.592, 3.376, -0.991], [-2.906, 1.406, -2.461], [-1.021, -0.116, -2.906]]}

Bonds of each atom but hydrogen, with their lengths:
C1: O2 1.414, H17 1.094, H18 1.093, H19 1.085
O2: C1 1.414, C3 1.414
C3: O2 1.414, C4 1.518, H20 1.095, H21 1.093
C4: C3 1.518, C5 1.508, H22 1.087, H23 1.092
C5: C4 1.508, O6 1.209, C7 1.529
O6: C5 1.209
C7: C5 1.529, O8 1.213, C9 1.503
O8: C7 1.213
C9: C7 1.503, C10 1.525, H24 1.091, H25 1.094
C10: C9 1.525, C11 1.507, H26 1.091, H27 1.089
C11: C10 1.507, C12 1.394, C16 1.397
C12: C11 1.394, C13 1.392, H28 1.081
C13: C12 1.392, C14 1.391, H29 1.081
C14: C13 1.391, C15 1.391, H30 1.080
C15: C14 1.391, C16 1.390, H31 1.081
C16: C11 1.397, C15 1.390, H32 1.083

Double bonds: C5=O6, C7=O8
Aromatic bonds: C11:C12, C11:C16, C12:C13, C13:C14, C14:C15, C15:C16

SMILES: COCCC(=O)C(=O)CCc1ccccc1

---

{"atoms": ["O", "B", "O", "C", "O", "C", "S", "C", "C", "C", "C", "C", "C", "C", "H", "H", "H", "H", "H", "H", "H", "H", "H", "H", "H"],
 "positions": [[2.971, 1.241, -2.504], [1.934, 0.633, -1.873], [2.01, 0.39, -0.54], [0.726, 0.155, -2.783], [-0.421, -0.219, -1.988], [-1.111, 0.751, -1.398], [-0.869, 2.352, -1.6], [-2.08, 0.151, -0.413], [-1.296, -0.252, 0.816], [-0.994, 0.694, 1.794], [-0.21, 0.349, 2.89], [0.285, -0.945, 3.015], [-0.01, -1.893, 2.042], [-0.796, -1.548, 0.947], [3.681, 1.459, -1.897], [1.237, -0.039, -0.162], [0.442, 0.914, -3.509], [0.986, -0.759, -3.318], [-2.838, 0.888, -0.165], [-2.551, -0.722, -0.863], [-1.363, 1.705, 1.685], [0.021, 1.093, 3.64], [0.897, -1.212, 3.864], [0.368, -2.901, 2.135], [-1.021, -2.285, 0.187]]}

Bonds of each atom but hydrogen, with their lengths:
O1: B2 1.358, H15 0.959
B2: O1 1.358, O3 1.357, C4 1.586
O3: B2 1.357, H16 0.961
C4: B2 1.586, O5 1.445, H17 1.088, H18 1.091
O5: C4 1.445, C6 1.329
C6: O5 1.329, S7 1.632, C8 1.506
S7: C6 1.632
C8: C6 1.506, C9 1.512, H19 1.086, H20 1.089
C9: C8 1.512, C10 1.394, C14 1.395
C10: C9 1.394, C11 1.391, H21 1.082
C11: C10 1.391, C12 1.391, H22 1.081
C12: C11 1.391, C13 1.390, H23 1.080
C13: C12 1.390, C14 1.391, H24 1.081
C14: C9 1.395, C13 1.391, H25 1.082

Double bond: C6=S7
Aromatic bonds: C9:C10, C9:C14, C10:C11, C11:C12, C12:C13, C13:C14

SMILES: OB(O)COC(=S)Cc1ccccc1

---

{"atoms": ["C", "O", "P", "C", "O", "O", "C", "C", "C", "C", "C", "S", "H", "H", "H", "H", "H", "H", "H", "H", "H", "H", "H"],
 "positions": [[0.117, 1.848, 0.966], [1.39, 1.195, 1.061], [1.467, -0.379, 0.959], [3.179, -0.652, 1.354], [0.473, -1.117, 1.742], [1.393, -0.708, -0.601], [0.283, -1.476, -1.109], [-0.954, -0.657, -1.246], [-2.006, -0.603, -0.373], [-3.0, 0.333, -0.768], [-2.678, 0.973, -1.931], [-1.176, 0.44, -2.552], [0.276, 2.877, 1.269], [-0.601, 1.367, 1.626], [-0.246, 1.816, -0.061], [3.389, -1.715, 1.269], [3.364, -0.328, 2.375], [3.817, -0.097, 0.671], [0.084, -2.308, -0.437], [0.623, -1.855, -2.07], [-2.033, -1.194, 0.53], [-3.909, 0.52, -0.217], [-3.248, 1.72, -2.457]]}

Bonds of each atom but hydrogen, with their lengths:
C1: O2 1.434, H13 1.084, H14 1.087, H15 1.090
O2: C1 1.434, P3 1.579
P3: O2 1.579, C4 1.778, O5 1.465, O6 1.596
C4: P3 1.778, H16 1.087, H17 1.087, H18 1.087
O5: P3 1.465
O6: P3 1.596, C7 1.442
C7: O6 1.442, C8 1.490, H19 1.088, H20 1.088
C8: C7 1.490, C9 1.368, S12 1.720
C9: C8 1.368, C10 1.421, H21 1.080
C10: C9 1.421, C11 1.366, H22 1.079
C11: C10 1.366, S12 1.710, H23 1.077
S12: C8 1.720, C11 1.710

Double bond: P3=O5
Aromatic bonds: C8:C9, C8:S12, C9:C10, C10:C11, C11:S12

SMILES: CO[P@@](C)(=O)OCc1cccs1

---

{"atoms": ["C", "C", "C", "C", "C", "C", "C", "C", "C", "C", "F", "F", "F", "C", "C", "N", "O", "H", "H", "H", "H", "H", "H", "H", "H", "H", "H"],
 "positions": [[4.39, 0.084, 1.837], [3.55, -1.139, 2.176], [2.19, -1.072, 1.579], [1.57, -0.191, 0.758], [0.269, -0.746, 0.577], [-0.848, -0.221, -0.219], [-0.7, 0.956, -0.949], [-1.753, 1.458, -1.706], [-2.96, 0.777, -1.732], [-4.117, 1.285, -2.539], [-4.479, 0.406, -3.485], [-3.842, 2.438, -3.154], [-5.199, 1.489, -1.774], [-3.121, -0.402, -1.005], [-2.071, -0.899, -0.253], [0.135, -1.868, 1.244], [1.35, -2.079, 1.88], [3.933, 0.991, 2.227], [5.383, -0.007, 2.27], [4.502, 0.195, 0.759], [4.038, -2.048, 1.822], [3.447, -1.244, 3.257], [1.977, 0.714, 0.349], [0.24, 1.489, -0.931], [-1.633, 2.37, -2.269], [-4.066, -0.927, -1.032], [-2.185, -1.812, 0.312]]}

Bonds of each atom but hydrogen, with their lengths:
C1: C2 1.522, H18 1.088, H19 1.087, H20 1.089
C2: C1 1.522, C3 1.487, H21 1.091, H22 1.091
C3: C2 1.487, C4 1.354, O17 1.345
C4: C3 1.354, C5 1.426, H23 1.073
C5: C4 1.426, C6 1.469, N16 1.312
C6: C5 1.469, C7 1.393, C15 1.399
C7: C6 1.393, C8 1.391, H24 1.081
C8: C7 1.391, C9 1.386, H25 1.078
C9: C8 1.386, C10 1.499, C14 1.394
C10: C9 1.499, F11 1.341, F12 1.335, F13 1.341
F11: C10 1.341
F12: C10 1.335
F13: C10 1.341
C14: C9 1.394, C15 1.384, H26 1.081
C15: C6 1.399, C14 1.384, H27 1.080
N16: C5 1.312, O17 1.388
O17: C3 1.345, N16 1.388

Aromatic bonds: C3:C4, C3:O17, C4:C5, C5:N16, C6:C7, C6:C15, C7:C8, C8:C9, C9:C14, C14:C15, N16:O17

SMILES: CCc1cc(-c2ccc(C(F)(F)F)cc2)no1